**Calculated conformers (gas phase, atoms numbered as in the SMILES, hydrogens last, ±0.4 kJ/mol)**

CC(=O)NCC(=O)N(C)CCCl:

{"conformer": "1", "shape": "C1-C2-N4-C5 -179°; C2-N4-C5-C6 178°; N4-C5-C6-O7 0°; C5-C6-N8-C9 1°; C6-N8-C10-C11 75°", "delta_e_kj_per_mol": 0.00}
{"conformer": "2", "shape": "C1-C2-N4-C5 179°; C2-N4-C5-C6 178°; N4-C5-C6-O7 2°; C5-C6-N8-C9 3°; C6-N8-C10-C11 78°", "delta_e_kj_per_mol": 0.02}
{"conformer": "3", "shape": "C1-C2-N4-C5 180°; C2-N4-C5-C6 -179°; N4-C5-C6-O7 0°; C5-C6-N8-C9 -7°; C6-N8-C10-C11 81°", "delta_e_kj_per_mol": 4.46}
{"conformer": "4", "shape": "C1-C2-N4-C5 179°; C2-N4-C5-C6 179°; N4-C5-C6-O7 4°; C5-C6-N8-C9 179°; C6-N8-C10-C11 91°", "delta_e_kj_per_mol": 7.13}
{"conformer": "5", "shape": "C1-C2-N4-C5 -179°; C2-N4-C5-C6 -177°; N4-C5-C6-O7 -2°; C5-C6-N8-C9 179°; C6-N8-C10-C11 -88°", "delta_e_kj_per_mol": 7.97}

CN(C)[C@@H]1C[C@@H](CO)CCC1=O:

{"conformer": "1", "shape": "C1-N2-C4-C5 180°; C5-C6-C7-O8 60°; C6-C7-O8-H25 179°", "delta_e_kj_per_mol": 0.00}
{"conformer": "2", "shape": "C1-N2-C4-C5 179°; C5-C6-C7-O8 -179°; C6-C7-O8-H25 64°", "delta_e_kj_per_mol": 0.04}
{"conformer": "3", "shape": "C1-N2-C4-C5 -180°; C5-C6-C7-O8 58°; C6-C7-O8-H25 73°", "delta_e_kj_per_mol": 1.15}
{"conformer": "4", "shape": "C1-N2-C4-C5 -166°; C5-C6-C7-O8 -177°; C6-C7-O8-H25 65°", "delta_e_kj_per_mol": 9.97}
{"conformer": "5", "shape": "C1-N2-C4-C5 54°; C5-C6-C7-O8 -57°; C6-C7-O8-H25 -178°", "delta_e_kj_per_mol": 14.51}

CN(C)[C@@H]1C[C@H](CO)CCC1=O:

{"conformer": "1", "shape": "C1-N2-C4-C5 64°; C5-C6-C7-O8 177°; C6-C7-O8-H25 -180°", "delta_e_kj_per_mol": 0.00}
{"conformer": "2", "shape": "C1-N2-C4-C5 63°; C5-C6-C7-O8 62°; C6-C7-O8-H25 -179°", "delta_e_kj_per_mol": 1.08}
{"conformer": "3", "shape": "C1-N2-C4-C5 65°; C5-C6-C7-O8 64°; C6-C7-O8-H25 -68°", "delta_e_kj_per_mol": 1.66}
{"conformer": "4", "shape": "C1-N2-C4-C5 64°; C5-C6-C7-O8 175°; C6-C7-O8-H25 73°", "delta_e_kj_per_mol": 2.02}
{"conformer": "5", "shape": "C1-N2-C4-C5 -73°; C5-C6-C7-O8 62°; C6-C7-O8-H25 -179°", "delta_e_kj_per_mol": 4.92}

C=CCOC(=O)OCC#N:

{"conformer": "1", "shape": "C1-C2-C3-O4 116°; C2-C3-O4-C5 79°; C3-O4-C5-O6 0°; O4-C5-O7-C8 -179°; C5-O7-C8-C9 79°", "delta_e_kj_per_mol": 0.00}
{"conformer": "2", "shape": "C1-C2-C3-O4 -115°; C2-C3-O4-C5 83°; C3-O4-C5-O6 7°; O4-C5-O7-C8 180°; C5-O7-C8-C9 -77°", "delta_e_kj_per_mol": 0.04}
{"conformer": "3", "shape": "C1-C2-C3-O4 124°; C2-C3-O4-C5 177°; C3-O4-C5-O6 1°; O4-C5-O7-C8 179°; C5-O7-C8-C9 -78°", "delta_e_kj_per_mol": 0.78}
{"conformer": "4", "shape": "C1-C2-C3-O4 0°; C2-C3-O4-C5 -179°; C3-O4-C5-O6 0°; O4-C5-O7-C8 178°; C5-O7-C8-C9 -79°", "delta_e_kj_per_mol": 0.90}
{"conformer": "5", "shape": "C1-C2-C3-O4 125°; C2-C3-O4-C5 179°; C3-O4-C5-O6 0°; O4-C5-O7-C8 -178°; C5-O7-C8-C9 79°", "delta_e_kj_per_mol": 0.94}

17
C=CCOC(=O)OCC#N conformer 1, 0.00 kJ/mol
C -2.9349 1.8560 0.5617
C -1.8093 1.1703 0.7471
C -1.6617 -0.2551 0.3354
O -0.6512 -0.4101 -0.6912
C 0.5923 -0.3908 -0.2441
O 0.9568 -0.2588 0.8929
O 1.4103 -0.5425 -1.3031
C 2.7892 -0.5723 -0.9607
C 3.1860 -1.8867 -0.4399
N 3.5145 -2.9226 -0.0482
H -3.0299 2.8799 0.8912
H -3.7939 1.4056 0.0822
H -0.9544 1.6253 1.2304
H -1.3880 -0.8868 1.1781
H -2.5707 -0.6254 -0.1282
H 3.0200 0.1894 -0.2201
H 3.3250 -0.3753 -1.8835

17
C=CCOC(=O)OCC#N conformer 2, 0.04 kJ/mol
C -2.3459 1.1743 -0.9998
C -1.2898 0.8286 -1.7321
C -0.7557 -0.5635 -1.7658
O 0.5791 -0.6040 -1.2032
C 0.6143 -0.6878 0.1173
O -0.3099 -0.8399 0.8675
O 1.9043 -0.5908 0.4955
C 2.0914 -0.6572 1.9023
C 1.7362 0.6092 2.5560
N 1.4838 1.6066 3.0813
H -2.7162 2.1888 -0.9923
H -2.8587 0.4480 -0.3842
H -0.7658 1.5646 -2.3290
H -1.3974 -1.2452 -1.2137
H -0.6174 -0.9212 -2.7821
H 3.1492 -0.8508 2.0479
H 1.4985 -1.4596 2.3345

17
C=CCOC(=O)OCC#N conformer 3, 0.78 kJ/mol
C -2.7561 2.4697 0.5147
C -1.8614 1.6277 1.0251
C -1.3799 0.4258 0.2927
O 0.0617 0.5172 0.2179
C 0.6323 -0.5226 -0.3661
O 0.0843 -1.4827 -0.8338
O 1.9637 -0.3194 -0.3586
C 2.7054 -1.3864 -0.9336
C 2.8263 -2.5185 -0.0062
N 2.9449 -3.4059 0.7239
H -3.1183 3.3159 1.0787
H -3.1532 2.3269 -0.4814
H -1.4628 1.7805 2.0200
H -1.7876 0.3792 -0.7151
H -1.6315 -0.4974 0.8135
H 2.2408 -1.7284 -1.8549
H 3.6915 -0.9818 -1.1369

17
C=CCOC(=O)OCC#N conformer 4, 0.90 kJ/mol
C 2.8324 0.3899 1.5354
C 1.6910 0.4857 2.2107
C 0.3257 0.3952 1.6213
O 0.4405 0.1906 0.2055
C -0.7200 0.1115 -0.4237
O -1.8151 0.1891 0.0607
O -0.4624 -0.0660 -1.7335
C -1.6308 -0.2073 -2.5307
C -2.1840 -1.5642 -2.4344
N -2.6150 -2.6345 -2.3807
H 3.7792 0.4681 2.0478
H 2.8442 0.2319 0.4677
H 1.7014 0.6435 3.2822
H -0.2431 1.3079 1.8017
H -0.2378 -0.4323 2.0533
H -1.3150 -0.0190 -3.5516
H -2.3910 0.5100 -2.2317

C#C[C@@H](N)c1nccc(N)c1OCCN:

{"conformer": "1", "shape": "C2-C3-N4-H18 74°; C2-C3-C5-N6 -96°; C8-C9-N10-H22 -22°; C9-C11-O12-C13 82°; C11-O12-C13-C14 -150°; hydrogen bond N10-H···N15 2.17 Å", "delta_e_kj_per_mol": 0.00}
{"conformer": "2", "shape": "C2-C3-N4-H18 -70°; C2-C3-C5-N6 99°; C8-C9-N10-H22 -20°; C9-C11-O12-C13 70°; C11-O12-C13-C14 -152°; hydrogen bond N10-H···N15 2.18 Å", "delta_e_kj_per_mol": 3.76}
{"conformer": "3", "shape": "C2-C3-N4-H18 -70°; C2-C3-C5-N6 96°; C8-C9-N10-H22 -163°; C9-C11-O12-C13 76°; C11-O12-C13-C14 -151°; hydrogen bond N10-H···N15 2.18 Å", "delta_e_kj_per_mol": 7.60}
{"conformer": "4", "shape": "C2-C3-N4-H18 -41°; C2-C3-C5-N6 -91°; C8-C9-N10-H22 -24°; C9-C11-O12-C13 89°; C11-O12-C13-C14 162°", "delta_e_kj_per_mol": 9.30}
{"conformer": "5", "shape": "C2-C3-N4-H18 68°; C2-C3-C5-N6 117°; C8-C9-N10-H22 23°; C9-C11-O12-C13 -80°; C11-O12-C13-C14 -167°", "delta_e_kj_per_mol": 13.68}

C=Cc1nnc2c(c1C)C[C@@H](COc1cncnc1)OC2:

{"conformer": "1", "shape": "C1-C2-C3-N4 8°; C10-C11-C12-O13 -59°; C11-C12-O13-C14 -180°; C12-O13-C14-C15 0°", "delta_e_kj_per_mol": 0.00}
{"conformer": "2", "shape": "C1-C2-C3-N4 8°; C10-C11-C12-O13 -166°; C11-C12-O13-C14 -179°; C12-O13-C14-C15 -179°", "delta_e_kj_per_mol": 3.50}
{"conformer": "3", "shape": "C1-C2-C3-N4 9°; C10-C11-C12-O13 -57°; C11-C12-O13-C14 -78°; C12-O13-C14-C15 177°", "delta_e_kj_per_mol": 4.35}
{"conformer": "4", "shape": "C1-C2-C3-N4 8°; C10-C11-C12-O13 50°; C11-C12-O13-C14 98°; C12-O13-C14-C15 -16°", "delta_e_kj_per_mol": 4.84}